Calculated effects of one substituent (gas phase, 298.15 K, from a machine-learned potential, ±2 kJ/mol)

Bond dissociation enthalpy:

substituent: molecule; product; bond dissociation enthalpy (kJ/mol)
silyl: Cc1ccc(CC(F)[SiH3])cc1; Cc1ccc([CH]C(F)[SiH3])cc1 + [H]; 366.5
H: Cc1ccc(CCF)cc1; Cc1ccc([CH]CF)cc1 + [H]; 374.3
allyl: C=CCC(F)Cc1ccc(C)cc1; C=CCC(F)[CH]c1ccc(C)cc1 + [H]; 375.8
aminomethyl: Cc1ccc(CC(F)CN)cc1; Cc1ccc([CH]C(F)CN)cc1 + [H]; 378.7
trifluoromethoxy: Cc1ccc(CC(F)OC(F)(F)F)cc1; Cc1ccc([CH]C(F)OC(F)(F)F)cc1 + [H]; 380.4
propargyl: C#CCC(F)Cc1ccc(C)cc1; C#CCC(F)[CH]c1ccc(C)cc1 + [H]; 382.3
methoxy: COC(F)Cc1ccc(C)cc1; COC(F)[CH]c1ccc(C)cc1 + [H]; 383.5
methoxymethyl: COCC(F)Cc1ccc(C)cc1; COCC(F)[CH]c1ccc(C)cc1 + [H]; 386.2

substituent: molecule; product; bond dissociation enthalpy (kJ/mol)
hydroxymethyl: COCC(C)CCO; [CH2]C(CCO)COC + [H]; 425.6
H: COCC(C)C; [CH2]C(C)COC + [H]; 425.7
dimethylamino: COCC(C)CN(C)C; [CH2]C(COC)CN(C)C + [H]; 426.3
mercapto: COCC(C)CS; [CH2]C(CS)COC + [H]; 426.4
fluoro: COCC(C)CF; [CH2]C(CF)COC + [H]; 427.1
chloro: COCC(C)CCl; [CH2]C(CCl)COC + [H]; 427.4
bromo: COCC(C)CBr; [CH2]C(CBr)COC + [H]; 427.5
cyano: COCC(C)CC#N; [CH2]C(CC#N)COC + [H]; 428.4

Deprotonation enthalpy:

substituent: molecule; product; deprotonation enthalpy (kJ/mol)
hydroxy: O=C(CO)CCl; O=C([CH-]Cl)CO; 1454.1
mercapto: O=C(CS)CCl; O=C([CH-]Cl)CS; 1454.3
hydroxymethyl: O=C(CCl)CCO; O=C([CH-]Cl)CCO; 1454.3
fluoro: O=C(CF)CCl; O=C([CH-]Cl)CF; 1458.9
acetoxy: CC(=O)OCC(=O)CCl; CC(=O)OCC(=O)[CH-]Cl; 1471.1
tert-butyl: CC(C)(C)CC(=O)CCl; CC(C)(C)CC(=O)[CH-]Cl; 1480.2
phenyl: O=C(CCl)Cc1ccccc1; O=C([CH-]Cl)Cc1ccccc1; 1480.6
H: CC(=O)CCl; CC(=O)[CH-]Cl; 1495.2